## Bonds broken and formed, calculated (isolated molecules, 298.15 K, bond dissociation enthalpies in kJ/mol, ±2 kJ/mol)

O=CCCCCl + BrBr -> O=CCCBr + ClCBr: ΔH 1.8 kJ/mol
  broken: C-C in O=CCCCCl 373.3, Br-Br in BrBr 192.5
  formed: C-Br in O=CCCBr 293.5, C-Br in ClCBr 270.5

C#CCC(C)CC=O + Cl -> C#CCl + CC(C)CC=O: ΔH 75.2 kJ/mol
  broken: C-C in C#CCC(C)CC=O 528.6, Cl-H in Cl 431.1
  formed: C-Cl in C#CCl 458.6, C-H in CC(C)CC=O 425.9

C#CCC(CC=O)C(C)=O + N -> NC=O + C#CCC(C)C(C)=O: ΔH -35.8 kJ/mol
  broken: C-C in C#CCC(CC=O)C(C)=O 357.1, N-H in N 448.6
  formed: C-N in NC=O 416.0, C-H in C#CCC(C)C(C)=O 425.5